Computed isomers (gas phase, 298.15 K)

C6H8N2O (±0.19 kcal/mol):

isomer	enthalpy above the lowest of these (kcal/mol)
CC(=O)CC/N=C/C#N	0.0
CC(=O)CC/N=C\C#N	1.4

C7H12N2O2 (±0.2 kcal/mol):

isomer	enthalpy above the lowest of these (kcal/mol)
CN(C)CC(=O)/C=C/C(N)=O	0.0
CN(C)CC(=O)/C=C\C(N)=O	1.7

C10H16O2 (±0.5 kcal/mol):

isomer	enthalpy above the lowest of these (kcal/mol)
O=C(O)[C@H]1CCC[C@@H](C2CC2)C1	0.0
COC(=O)[C@H]1CC[C@H](C2CC2)C1	15.9
C=C(C)C[C@H](CC=O)CC(C)=O	17.6
CC(C)(C)CC(=O)/C=C/CC=O	18.8
C=CCCC(=O)C[C@H](O)CC=C	30.9
C#CCCOC(=O)CC(C)(C)C	31.1
CO[C@H]1CC[C@@H](C2CCC2)C1=O	33.6
COC[C@H]1CC[C@H](C2CC2)C1=O	34.2